Heats of reaction, calculated (isolated molecules, 298.15 K, ±0.6 kcal/mol):

reaction	type	reaction enthalpy (kcal/mol)
CC(=O)c1csc(C2CC2)n1 + chlorine (ClCl) = CC(=O)c1nc(C2CC2)sc1Cl + hydrogen chloride (Cl)	chlorination of the aromatic ring	-22.1
CC(=O)c1csc(C2CC2)n1 + hydrogen ([H][H]) = CC(=O)c1csc(C(C)C)n1	opening of the three-membered ring with hydrogen	-36.4
CC(=O)c1csc(C2CC2)n1 + methylamine (CN) = CN=C(C)c1csc(C2CC2)n1 + water (O)	imine formation with methylamine	-0.5
CC(=O)c1csc(C2CC2)n1 + hydrogen ([H][H]) = CCCc1nc(C(C)=O)cs1	opening of the three-membered ring with hydrogen	-35.0
CC(=O)c1csc(C2CC2)n1 + methanol (CO) = COC(C)(O)c1csc(C2CC2)n1	addition of methanol to the carbonyl group	-6.9
CC(=O)c1csc(C2CC2)n1 + hydroxylamine (NO) = CC(=NO)c1csc(C2CC2)n1 + water (O)	oxime formation	-10.1
CC(=O)c1csc(C2CC2)n1 + chlorine (ClCl) = CC(=O)c1csc(C2CC2Cl)n1 + hydrogen chloride (Cl)	chlorination of a saturated carbon	-27.6
CC(=O)c1csc(C2CC2)n1 + chlorine (ClCl) = CC(=O)c1csc(C2(Cl)CC2)n1 + hydrogen chloride (Cl)	chlorination of a saturated carbon	-27.6
CC(=O)c1csc(CN)n1 + hydrogen cyanide (C#N) = CC(O)(C#N)c1csc(CN)n1	addition of hydrogen cyanide to the carbonyl group	-8.3
CC(=O)c1csc(CN)n1 + hydrogen ([H][H]) = CC(O)c1csc(CN)n1	hydrogenation of the C=O bond	-12.6
CC(=O)c1csc(CN)n1 + chlorine (ClCl) = CC(=O)c1nc(CN)sc1Cl + hydrogen chloride (Cl)	chlorination of the aromatic ring	-23.2
CC(=O)c1csc(CN)n1 + methane (C) = CC(=O)c1csc(C)n1 + methylamine (CN)	exchange of groups with methane	3.8
CC(=O)c1csc(CN)n1 + methylamine (CN) = CN=C(C)c1csc(CN)n1 + water (O)	imine formation with methylamine	-0.7
CC(=O)c1csc(CN)n1 + water (O) = CC(O)(O)c1csc(CN)n1	hydration of the carbonyl group	-2.8
CC(=O)c1csc(CN)n1 + chlorine (ClCl) = NCc1nc(C(=O)CCl)cs1 + hydrogen chloride (Cl)	chlorination of a saturated carbon	-24.2
CC(=O)c1csc(CN)n1 + hydroxylamine (NO) = CC(=NO)c1csc(CN)n1 + water (O)	oxime formation	-10.1
CC(=O)c1csc(Cc2ccccc2)n1 + chlorine (ClCl) = CC(=O)c1csc(Cc2ccccc2Cl)n1 + hydrogen chloride (Cl)	chlorination of the aromatic ring	-29.6
CC(=O)c1csc(Cc2ccccc2)n1 + chlorine (ClCl) = CC(=O)c1csc(C(Cl)c2ccccc2)n1 + hydrogen chloride (Cl)	chlorination of a saturated carbon	-26.2
CC(=O)c1csc(Cc2ccccc2)n1 + hydrogen cyanide (C#N) = CC(O)(C#N)c1csc(Cc2ccccc2)n1	addition of hydrogen cyanide to the carbonyl group	-8.2
CC(=O)c1csc(Cc2ccccc2)n1 + methanol (CO) = COC(C)(O)c1csc(Cc2ccccc2)n1	addition of methanol to the carbonyl group	-7.1
CC(=O)c1csc(Cc2ccccc2)n1 + methylamine (CN) = CN=C(C)c1csc(Cc2ccccc2)n1 + water (O)	imine formation with methylamine	-0.4
CC(=O)c1csc(Cc2ccccc2)n1 + methane (C) = CC(=O)c1csc(C)n1 + toluene (Cc1ccccc1)	exchange of groups with methane	2.7
CC(=O)c1csc(Cc2ccccc2)n1 + chlorine (ClCl) = CC(=O)c1nc(Cc2ccccc2)sc1Cl + hydrogen chloride (Cl)	chlorination of the aromatic ring	-22.0
CC(=O)c1csc(Cc2ccccc2)n1 + chlorine (ClCl) = O=C(CCl)c1csc(Cc2ccccc2)n1 + hydrogen chloride (Cl)	chlorination of a saturated carbon	-24.1
CC(=O)c1csc(Cl)n1 + chlorine (ClCl) = O=C(CCl)c1csc(Cl)n1 + hydrogen chloride (Cl)	chlorination of a saturated carbon	-23.9
CC(=O)c1csc(Cl)n1 + hydroxylamine (NO) = CC(=NO)c1csc(Cl)n1 + water (O)	oxime formation	-10.1
CC(=O)c1csc(Cl)n1 + methane (C) = ethane (CC) + O=Cc1csc(Cl)n1	exchange of groups with methane	10.6
CC(=O)c1csc(Cl)n1 + nitric acid (O[N+](=O)[O-]) = CC(=O)c1nc(Cl)sc1[N+](=O)[O-] + water (O)	nitration of the aromatic ring with nitric acid	-15.7
CC(=O)c1csc(Cl)n1 + water (O) = CC(O)(O)c1csc(Cl)n1	hydration of the carbonyl group	-2.9
CC(=O)c1csc(Cl)n1 + hydrogen cyanide (C#N) = CC(O)(C#N)c1csc(Cl)n1	addition of hydrogen cyanide to the carbonyl group	-7.5
CC(=O)c1csc(Cl)n1 + chlorine (ClCl) = CC(=O)c1nc(Cl)sc1Cl + hydrogen chloride (Cl)	chlorination of the aromatic ring	-21.8
CC(=O)c1csc(Cl)n1 + methylamine (CN) = CN=C(C)c1csc(Cl)n1 + water (O)	imine formation with methylamine	1.8
CC(=O)c1csc(F)n1 + hydroxylamine (NO) = CC(=NO)c1csc(F)n1 + water (O)	oxime formation	-10.3
CC(=O)c1csc(F)n1 + chlorine (ClCl) = O=C(CCl)c1csc(F)n1 + hydrogen chloride (Cl)	chlorination of a saturated carbon	-23.8
CC(=O)c1csc(F)n1 + hydrogen cyanide (C#N) = CC(O)(C#N)c1csc(F)n1	addition of hydrogen cyanide to the carbonyl group	-7.4
CC(=O)c1csc(F)n1 + nitric acid (O[N+](=O)[O-]) = CC(=O)c1nc(F)sc1[N+](=O)[O-] + water (O)	nitration of the aromatic ring with nitric acid	-16.0
CC(=O)c1csc(F)n1 + hydrogen ([H][H]) = CC(O)c1csc(F)n1	hydrogenation of the C=O bond	-12.9
CC(=O)c1csc(F)n1 + methylamine (CN) = CN=C(C)c1csc(F)n1 + water (O)	imine formation with methylamine	-1.0
CC(=O)c1csc(F)n1 + water (O) = CC(O)(O)c1csc(F)n1	hydration of the carbonyl group	-2.9
CC(=O)c1csc(F)n1 + methane (C) = ethane (CC) + O=Cc1csc(F)n1	exchange of groups with methane	10.6
CC(=O)c1csc(N(C)C)n1 + hydroxylamine (NO) = CC(=NO)c1csc(N(C)C)n1 + water (O)	oxime formation	-9.7
CC(=O)c1csc(N(C)C)n1 + methanol (CO) = COC(C)(O)c1csc(N(C)C)n1	addition of methanol to the carbonyl group	-6.9
CC(=O)c1csc(N(C)C)n1 + nitric acid (O[N+](=O)[O-]) = CC(=O)c1nc(N(C)C)sc1[N+](=O)[O-] + water (O)	nitration of the aromatic ring with nitric acid	-20.4
CC(=O)c1csc(N(C)C)n1 + methane (C) = acetaldehyde (CC=O) + Cc1csc(N(C)C)n1	exchange of groups with methane	10.0
CC(=O)c1csc(N(C)C)n1 + hydrogen cyanide (C#N) = CN(C)c1nc(C(C)(O)C#N)cs1	addition of hydrogen cyanide to the carbonyl group	-8.9
CC(=O)c1csc(N(C)C)n1 + chlorine (ClCl) = CC(=O)c1nc(N(C)C)sc1Cl + hydrogen chloride (Cl)	chlorination of the aromatic ring	-22.3
CC(=O)c1csc(N(C)C)n1 + hydrogen ([H][H]) = CC(O)c1csc(N(C)C)n1	hydrogenation of the C=O bond	-12.6
CC(=O)c1csc(N(C)C)n1 + methylamine (CN) = CN=C(C)c1csc(N(C)C)n1 + water (O)	imine formation with methylamine	0.0
CC(=O)c1csc(N)n1 + hydrogen cyanide (C#N) = CC(O)(C#N)c1csc(N)n1	addition of hydrogen cyanide to the carbonyl group	-8.4
CC(=O)c1csc(N)n1 + methane (C) = acetaldehyde (CC=O) + Cc1csc(N)n1	exchange of groups with methane	9.8
CC(=O)c1csc(N)n1 + hydroxylamine (NO) = CC(=NO)c1csc(N)n1 + water (O)	oxime formation	-9.7
CC(=O)c1csc(N)n1 + methanol (CO) = COC(C)(O)c1csc(N)n1	addition of methanol to the carbonyl group	-6.8
CC(=O)c1csc(N)n1 + water (O) = CC(O)(O)c1csc(N)n1	hydration of the carbonyl group	-3.0
CC(=O)c1csc(N)n1 + chlorine (ClCl) = CC(=O)c1nc(N)sc1Cl + hydrogen chloride (Cl)	chlorination of the aromatic ring	-22.1
CC(=O)c1csc(N)n1 + methylamine (CN) = CN=C(C)c1csc(N)n1 + water (O)	imine formation with methylamine	-0.2
CC(=O)c1csc(N)n1 + chlorine (ClCl) = Nc1nc(C(=O)CCl)cs1 + hydrogen chloride (Cl)	chlorination of a saturated carbon	-24.5
CC(=O)c1csc(O)n1 + methane (C) = acetaldehyde (CC=O) + Cc1csc(O)n1	exchange of groups with methane	9.3
CC(=O)c1csc(O)n1 + methanol (CO) = COC(C)(O)c1csc(O)n1	addition of methanol to the carbonyl group	-7.1
CC(=O)c1csc(O)n1 + nitric acid (O[N+](=O)[O-]) = CC(=O)c1nc(O)sc1[N+](=O)[O-] + water (O)	nitration of the aromatic ring with nitric acid	-17.9
CC(=O)c1csc(O)n1 + chlorine (ClCl) = CC(=O)c1nc(O)sc1Cl + hydrogen chloride (Cl)	chlorination of the aromatic ring	-22.0
CC(=O)c1csc(O)n1 + hydroxylamine (NO) = CC(=NO)c1csc(O)n1 + water (O)	oxime formation	-9.9
CC(=O)c1csc(O)n1 + hydrogen ([H][H]) = CC(O)c1csc(O)n1	hydrogenation of the C=O bond	-12.6
CC(=O)c1csc(O)n1 + methylamine (CN) = CN=C(C)c1csc(O)n1 + water (O)	imine formation with methylamine	-0.5
CC(=O)c1csc(O)n1 + water (O) = CC(O)(O)c1csc(O)n1	hydration of the carbonyl group	-2.4